# Bonds broken and formed (computed, isolated molecules, 298.15 K, bond dissociation enthalpies in kJ/mol, ±2 kJ/mol)

O=C(C=Cc1cccs1)OCC(F)F + C → COC(=O)C=Cc1cccs1 + CC(F)F
Broken: O-C in O=C(C=Cc1cccs1)OCC(F)F 373.3, C-H in C 438.0
Formed: O-C in COC(=O)C=Cc1cccs1 367.6, C-H in CC(F)F 439.0
ΔH = 811.3 - 806.6 = 4.7 kJ/mol

C=CCC(O)C(O)CC(F)(F)F + [H][H] → C=CCCO + OCCC(F)(F)F
Broken: C-C in C=CCC(O)C(O)CC(F)(F)F 352.8, H-H in [H][H] 435.4
Formed: C-H in C=CCCO 396.6, C-H in OCCC(F)(F)F 399.1
ΔH = 788.2 - 795.7 = -7.5 kJ/mol